Heats of reaction, calculated (gas phase, 298.15 K, ±0.7 kcal/mol)

reaction: type; heat of reaction (kcal/mol); ΔG (kcal/mol); log10 K
- CS(=O)(=O)c1cscc1CN + O[N+](=O)[O-] (nitric acid) ⇌ CS(=O)(=O)c1c(CN)csc1[N+](=O)[O-] + O (water): nitration of the aromatic ring with nitric acid; -18.1; -16.4; 12.1
- CS(=O)(=O)c1cscc1CN + C (methane) ⇌ CN (methylamine) + Cc1cscc1S(C)(=O)=O: exchange of groups with methane; 5.0; 2.5; -1.8
- CS(=O)(=O)c1cscc1CN + ClCl (chlorine) ⇌ NCc1cscc1S(=O)(=O)CCl + Cl (hydrogen chloride): chlorination of a saturated carbon; -24.5; -23.8; 17.4
- CS(=O)(=O)c1cscc1CN + ClCl (chlorine) ⇌ CS(=O)(=O)c1c(CN)csc1Cl + Cl (hydrogen chloride): chlorination of the aromatic ring; -21.8; -21.1; 15.5
- CS(=O)(=O)c1cscc1CN + ClCl (chlorine) ⇌ CS(=O)(=O)c1cscc1C(N)Cl + Cl (hydrogen chloride): chlorination of a saturated carbon; -33.7; -32.9; 24.1
- CS(=O)(=O)c1cscc1CN + O[N+](=O)[O-] (nitric acid) ⇌ CS(=O)(=O)c1csc([N+](=O)[O-])c1CN + O (water): nitration of the aromatic ring with nitric acid; -25.0; -23.4; 17.2
- CS(=O)(=O)c1cscc1CN + ClCl (chlorine) ⇌ CS(=O)(=O)c1csc(Cl)c1CN + Cl (hydrogen chloride): chlorination of the aromatic ring; -25.4; -25.1; 18.4
- CS(=O)(=O)c1cscc1CO ⇌ CS(=O)(=O)c1cscc1C=O + [H][H] (hydrogen): loss of hydrogen from the alcohol; 19.3; 9.9; -7.3
- CS(=O)(=O)c1cscc1CO + O[N+](=O)[O-] (nitric acid) ⇌ CS(=O)(=O)c1c(CO)csc1[N+](=O)[O-] + O (water): nitration of the aromatic ring with nitric acid; -18.0; -16.4; 12.0
- CS(=O)(=O)c1cscc1CO + ClCl (chlorine) ⇌ CS(=O)(=O)c1c(CO)csc1Cl + Cl (hydrogen chloride): chlorination of the aromatic ring; -22.0; -21.5; 15.8
- CS(=O)(=O)c1cscc1CO + O[N+](=O)[O-] (nitric acid) ⇌ CS(=O)(=O)c1csc([N+](=O)[O-])c1CO + O (water): nitration of the aromatic ring with nitric acid; -23.4; -22.2; 16.3
- CS(=O)(=O)c1cscc1CO + ClCl (chlorine) ⇌ O=S(=O)(CCl)c1cscc1CO + Cl (hydrogen chloride): chlorination of a saturated carbon; -22.7; -22.2; 16.3
- CS(=O)(=O)c1cscc1CO + ClCl (chlorine) ⇌ CS(=O)(=O)c1csc(Cl)c1CO + Cl (hydrogen chloride): chlorination of the aromatic ring; -24.7; -24.5; 18.0
- CS(=O)(=O)c1cscc1CO + ClCl (chlorine) ⇌ CS(=O)(=O)c1cscc1C(O)Cl + Cl (hydrogen chloride): chlorination of a saturated carbon; -33.3; -32.5; 23.8
- CS(=O)(=O)c1cscc1CO + C (methane) ⇌ CO (methanol) + Cc1cscc1S(C)(=O)=O: exchange of groups with methane; 6.7; 3.7; -2.7
- CS(=O)(=O)c1cscc1F + ClCl (chlorine) ⇌ CS(=O)(=O)c1c(F)csc1Cl + Cl (hydrogen chloride): chlorination of the aromatic ring; -20.4; -19.8; 14.5
- CS(=O)(=O)c1cscc1F + O[N+](=O)[O-] (nitric acid) ⇌ CS(=O)(=O)c1c(F)csc1[N+](=O)[O-] + O (water): nitration of the aromatic ring with nitric acid; -16.3; -14.6; 10.7
- CS(=O)(=O)c1cscc1F + O[N+](=O)[O-] (nitric acid) ⇌ CS(=O)(=O)c1csc([N+](=O)[O-])c1F + O (water): nitration of the aromatic ring with nitric acid; -20.3; -19.0; 14.0
- CS(=O)(=O)c1cscc1F + ClCl (chlorine) ⇌ O=S(=O)(CCl)c1cscc1F + Cl (hydrogen chloride): chlorination of a saturated carbon; -23.0; -22.3; 16.3
- CS(=O)(=O)c1cscc1F + ClCl (chlorine) ⇌ CS(=O)(=O)c1csc(Cl)c1F + Cl (hydrogen chloride): chlorination of the aromatic ring; -23.1; -22.7; 16.6
- CS(=O)(=O)c1cscc1O + O[N+](=O)[O-] (nitric acid) ⇌ CS(=O)(=O)c1c(O)csc1[N+](=O)[O-] + O (water): nitration of the aromatic ring with nitric acid; -20.2; -18.3; 13.4
- CS(=O)(=O)c1cscc1O + ClCl (chlorine) ⇌ CS(=O)(=O)c1csc(Cl)c1O + Cl (hydrogen chloride): chlorination of the aromatic ring; -23.8; -23.5; 17.2
- CS(=O)(=O)c1cscc1O + ClCl (chlorine) ⇌ CS(=O)(=O)c1c(O)csc1Cl + Cl (hydrogen chloride): chlorination of the aromatic ring; -23.1; -22.5; 16.5
- CS(=O)(=O)c1cscc1O + ClCl (chlorine) ⇌ O=S(=O)(CCl)c1cscc1O + Cl (hydrogen chloride): chlorination of a saturated carbon; -22.7; -22.1; 16.2
- CS(=O)(=O)c1cscc1O + O[N+](=O)[O-] (nitric acid) ⇌ CS(=O)(=O)c1csc([N+](=O)[O-])c1O + O (water): nitration of the aromatic ring with nitric acid; -26.0; -24.5; 17.9